**Reaction thermochemistry, computed (gas phase, 298.15 K, from a machine-learned potential, ±2 kJ/mol)**

reaction,type,ΔH (kJ/mol),ΔG (kJ/mol)
O=C=NCC(=O)O + CO (methanol) ⇌ COC(=O)CN=C=O + O (water),esterification with methanol,-22,-18
O=C=NCC(=O)O + ClCl (chlorine) ⇌ O=C=NC(Cl)C(=O)O + Cl (hydrogen chloride),chlorination of a saturated carbon,-103,-100
O=C=NCC(=O)O + CN (methylamine) ⇌ CNC(=O)CN=C=O + O (water),condensation of the acid with methylamine,-32,-31
O=C=NCC(=O)O ⇌ CN=C=O + O=C=O (carbon dioxide),loss of carbon dioxide,-30,-76
O=C=NCC(=O)O + C (methane) ⇌ CCN=C=O + O=CO (formic acid),exchange of groups with methane,31,22
O=C=NCC(=O)O + C (methane) ⇌ CC(=O)O (acetic acid) + CN=C=O,exchange of groups with methane,8,-5
CSc1c[nH]c(O)n1 + ClCl (chlorine) ⇌ Oc1nc(SCCl)c[nH]1 + Cl (hydrogen chloride),chlorination of a saturated carbon,-116,-113
CSc1c[nH]c(O)n1 + OO (hydrogen peroxide) ⇌ CS(=O)c1c[nH]c(O)n1 + O (water),oxidation of the sulfur atom with hydrogen peroxide,-211,-204
CSc1c[nH]c(O)n1 + O[N+](=O)[O-] (nitric acid) ⇌ CSc1nc(O)[nH]c1[N+](=O)[O-] + O (water),nitration of the aromatic ring with nitric acid,-128,-120
CSc1c[nH]c(O)n1 + ClCl (chlorine) ⇌ CSc1nc(O)[nH]c1Cl + Cl (hydrogen chloride),chlorination of the aromatic ring,-104,-102